Distorted molecules: computed positions (bohr) and forces (hartree/bohr, ±0.00018); atoms in the order of the SMILES, hydrogens last

O=C(O)/C=C\CCO

Energy above the relaxed shape: 0.0260 hartree

atom x y z Fx Fy Fz
O1 -2.527 0.409 2.616 0.0292 0.0344 -0.0062
C2 -1.071 2.282 2.422 -0.0612 -0.0591 0.0203
O3 -1.398 4.237 3.979 0.0179 0.0140 -0.0098
C4 0.988 2.491 0.704 0.0222 0.0095 -0.0298
C5 1.396 1.217 -1.483 0.0328 0.0398 0.0220
C6 -0.236 -0.642 -2.412 -0.0490 -0.0715 -0.0129
C7 0.607 -3.349 -1.688 0.0396 -0.0121 0.0237
O8 0.795 -3.771 0.997 -0.0483 0.0432 0.0095
H9 -2.800 3.908 5.068 -0.0068 -0.0075 0.0022
H10 2.144 4.061 1.099 0.0186 0.0132 0.0063
H11 3.098 1.565 -2.692 -0.0149 0.0049 0.0197
H12 -2.204 -0.489 -1.675 0.0138 0.0040 -0.0091
H13 -0.220 -0.747 -4.453 -0.0050 0.0076 -0.0073
H14 2.572 -3.805 -2.359 -0.0176 0.0095 -0.0005
H15 -0.587 -4.835 -2.374 -0.0136 0.0005 -0.0150
H16 -0.703 -2.713 1.713 0.0423 -0.0304 -0.0131

CC#Cc1cccnc1Cl

Energy above the relaxed shape: 0.1594 hartree

atom x y z Fx Fy Fz
C1 3.609 5.566 -1.108 0.0464 0.2358 -0.0994
C2 2.176 3.732 -0.887 -0.1849 -0.2997 0.0765
C3 0.939 1.738 -0.221 0.0445 0.0641 -0.0409
C4 -0.299 -0.714 0.083 0.0559 0.0379 0.0733
C5 -1.907 -1.733 -1.541 -0.0394 -0.0108 0.0032
C6 -3.359 -3.876 -0.941 0.1093 0.0140 0.1124
C7 -2.890 -5.270 1.242 0.0826 0.1569 -0.0108
N8 -1.158 -4.052 3.051 -0.0305 -0.0556 -0.0099
C9 0.116 -2.010 2.601 -0.0760 -0.0286 -0.1124
Cl10 2.164 -1.025 4.559 0.0525 0.0301 0.0543
H11 4.460 5.715 -3.045 -0.0023 0.0017 0.0155
H12 1.866 7.417 -1.202 0.0514 -0.0357 -0.0009
H13 4.829 6.273 0.197 0.0357 0.0074 0.0438
H14 -2.555 -0.581 -3.016 -0.0006 0.0090 -0.0275
H15 -4.508 -4.429 -2.156 -0.1060 -0.0524 -0.1067
H16 -3.755 -6.825 1.761 -0.0386 -0.0741 0.0295